Enthalpies of isomers, computed (gas phase, 298.15 K)

C11H18O2 (±0.01 eV)

isomer	enthalpy above the lowest of these (eV)
CC(C)(C)COC(=O)/C=C\C1CC1	0.059
CC(C)(C)COC(=O)/C=C/C1CC1	0.000

C10H7F4NO (±0.03 eV)

isomer	enthalpy above the lowest of these (eV)
Fc1ccc(/N=C/C=C/OC(F)(F)F)cc1	0.980
N#C[C@](O)(CF)c1ccc(C(F)(F)F)cc1	0.333
O=C(Cc1ccc(C(F)(F)F)cc1)/N=C/F	0.035
N#C[C@](O)(F)Cc1ccc(C(F)(F)F)cc1	0.000

C4H4N6O4 (±0.03 eV)

isomer	enthalpy above the lowest of these (eV)
NC(=O)[C@H](C(=O)c1nn[nH]n1)[N+](=O)[O-]	3.883
NC(=O)OC(=O)NC(=O)n1cnnn1	0.000

C14H14ClF3 (±0.03 eV)

isomer	enthalpy above the lowest of these (eV)
C=C[C@H](Cl)C[C@H](C=C)c1ccc(C(F)(F)F)cc1	0.945
C=C[C@@H](C[C@@H](C=C)C(F)(F)F)c1ccc(Cl)cc1	0.914
FC(F)(F)c1ccc([C@H]2CCC=C[C@@H]2CCl)cc1	0.026
FC(F)(F)c1ccc([C@H]2C=CCC[C@@H]2CCl)cc1	0.000

C10H12B2N2O7S (±0.014 eV)

isomer	enthalpy above the lowest of these (eV)
N#Cc1c(OCS(N)(=O)=O)cccc1/C(=C\B(O)O)B(O)O	0.240
N#Cc1c(OCS(N)(=O)=O)cccc1/C(=C/B(O)O)B(O)O	0.000

C17H27NO6 (±0.015 eV)

isomer	enthalpy above the lowest of these (eV)
CCO[C@H]1OC[C@H]2C[C@](C)(C(C)=O)[C@H]3CC[C@H]3O[C@]2(NC(C)=O)O1	0.276
CCO[C@H]1OC[C@H]2C[C@@](C)(C(C)=O)[C@@H]3CC[C@H]3O[C@@]2(NC(C)=O)O1	0.003
CCO[C@H]1OC[C@H]2C[C@@](C)(C(C)=O)[C@H]3CC[C@@H]3O[C@@]2(NC(C)=O)O1	0.000
CCO[C@H]1OC[C@H]2C[C@@](C)(C(C)=O)[C@H]3CC[C@@H]3O[C@]2(NC(C)=O)O1	0.000

C14H18O (±0.011 eV)

isomer	enthalpy above the lowest of these (eV)
C=C[C@H](CC)O/C=C/c1ccc(C)cc1	0.055
C=C[C@H](CC)O/C=C\c1ccc(C)cc1	0.000

C15H16N2O (±0.03 eV)

isomer	enthalpy above the lowest of these (eV)
COc1ccc([C@H]2N[C@@H]2c2ccc(N)cc2)cc1	1.413
C=C[C@@H](C[C@@H](C=C)C(N)=O)c1ccc(C#N)cc1	0.862
COc1ccc(C(=N)Cc2ccc(N)cc2)cc1	0.589
Nc1ccc(/C=C(\O)Cc2ccc(N)cc2)cc1	0.172
CC(=O)N[C@H]1CCC=C[C@@H]1c1ccc(C#N)cc1	0.000